# Calculated enthalpies of homolysis of CN(CF)C(=O)CO (isolated molecules, 298.15 K, ±0.5 kcal/mol)

bond	radicals formed	enthalpy of homolysis (kcal/mol)
C-N	[CH3] + O=C(CO)[N]CF	93.0
C-N	C[N]C(=O)CO + [CH2]F	96.4
C-F	[CH2]N(C)C(=O)CO + [F]	108.2
C-N	C[N]CF + O=[C]CO	94.6
C-C	CN([C]=O)CF + [CH2]O	84.7
C-O	[CH2]C(=O)N(C)CF + [OH]	92.4
C-H	[CH2]N(CF)C(=O)CO + [H]	95.5
C-H	CN([CH]F)C(=O)CO + [H]	99.0
C-H	CN(CF)C(=O)[CH]O + [H]	84.9
O-H	CN(CF)C(=O)C[O] + [H]	109.0